# Computed tautomeric equilibria (gas phase, 298.15 K, ±0.4 kcal/mol)

tautomer A,tautomer B,ΔH (A to B) (kcal/mol),ΔG (A to B) (kcal/mol),B at equilibrium (%)
CC1CC(=O)N(F)C1,CC1C=C(O)N(F)C1,15.8,15.7,<1
ON=Cc1cnncn1,O=NC=C1C=NNC=N1,15.6,15.8,<1
ON=Cc1cnncn1,O=NCc1cnncn1,18.6,18.0,<1
ON=Cc1cnncn1,ON=C=C1C=NNC=N1,27.5,26.6,<1
Oc1cccnn1,O=c1cccn[nH]1,-6.0,-6.1,>99
Oc1cccnn1,O=C1CC=CN=N1,29.3,28.6,<1